# Isomers (calculated, isolated molecules, 298.15 K)

## C12H15NO2 (±3 kJ/mol)

{"isomer": "O=C(Nc1ccccc1)C1CCOCC1", "relative_enthalpy_kj_per_mol": 0.0}
{"isomer": "O=C(Oc1ccccc1)[C@@H]1CCCCN1", "relative_enthalpy_kj_per_mol": 9.2}
{"isomer": "CNc1ccccc1C(=O)OC1CCC1", "relative_enthalpy_kj_per_mol": 51.2}
{"isomer": "CN(c1ccc(C(=O)O)cc1)C1CCC1", "relative_enthalpy_kj_per_mol": 56.5}
{"isomer": "CO/C=C/c1cc([C@@H](C)C(C)=O)ccn1", "relative_enthalpy_kj_per_mol": 97.1}
{"isomer": "CCOc1cc(C)cc2onc(CC)c12", "relative_enthalpy_kj_per_mol": 124.1}

## C16H24N4O2 (±1.3 kJ/mol)

{"isomer": "CC(=O)[C@@H](N(C)C)N(c1cc(/C=N\\O)ccn1)C1CCCC1", "relative_enthalpy_kj_per_mol": 0.0}
{"isomer": "CC(=O)[C@@H](N(C)C)N(c1cc(/C=N/O)ccn1)C1CCCC1", "relative_enthalpy_kj_per_mol": 3.7}

## C7H10ClNO3 (±2 kJ/mol)

{"isomer": "CC(=O)N/C(O)=C\\C(=O)CCCl", "relative_enthalpy_kj_per_mol": 0.0}
{"isomer": "CC(=O)ON1CC[C@@H](Cl)CC1=O", "relative_enthalpy_kj_per_mol": 134.0}

## C13H14F3N5O (±4 kJ/mol)

{"isomer": "CC(C)(C)c1cccnc1C(=O)Nc1n[nH]c(C(F)(F)F)n1", "relative_enthalpy_kj_per_mol": 0.0}
{"isomer": "Nc1nc(CCc2cn[nH]c2)ccc1NC(=O)[C@@H](F)C(F)F", "relative_enthalpy_kj_per_mol": 33.0}

## C8H14O (±0.8 kJ/mol)

{"isomer": "C[C@@]12CCOCC[C@@H]1C2", "relative_enthalpy_kj_per_mol": 0.0}
{"isomer": "C[C@@]12CCOCC[C@H]1C2", "relative_enthalpy_kj_per_mol": 64.8}

## C7H13NOS (±0.8 kJ/mol)

{"isomer": "C1CC[C@@H]2CSN[C@H]2OC1", "relative_enthalpy_kj_per_mol": 0.0}
{"isomer": "C1CC[C@@H]2CSN[C@@H]2OC1", "relative_enthalpy_kj_per_mol": 3.2}

## C11H18ClNOSi (±3 kJ/mol)

{"isomer": "C[Si](C)(C)[C@@](N)(O)Cc1ccc(Cl)cc1", "relative_enthalpy_kj_per_mol": 0.0}
{"isomer": "CNc1cc(Cl)cc(OC[Si](C)(C)C)c1", "relative_enthalpy_kj_per_mol": 58.8}

## C2H2OS (±0.9 kJ/mol)

{"isomer": "O=C=CS", "relative_enthalpy_kj_per_mol": 0.0}
{"isomer": "O=CC=S", "relative_enthalpy_kj_per_mol": 12.1}